Relaxed molecules, calculated positions (Å). Atoms in the order of the SMILES, hydrogens last

27
C10H12BNO3
O 1.897 2.327 -0.738
C 1.351 1.802 0.201
C 2.057 0.918 1.202
C 1.260 -0.336 1.565
C 0.761 -1.114 0.372
C -0.491 -1.727 0.419
C -0.985 -2.434 -0.671
C -0.228 -2.538 -1.833
C 1.021 -1.931 -1.892
C 1.511 -1.224 -0.799
N -0.011 2.038 0.506
C -0.903 1.630 -0.319
B -2.409 1.943 0.046
O -2.684 2.634 1.178
O -3.391 1.508 -0.777
H 2.227 1.511 2.103
H 3.031 0.678 0.781
H 0.404 -0.055 2.180
H 1.892 -0.975 2.187
H -1.091 -1.638 1.317
H -1.961 -2.895 -0.616
H -0.611 -3.080 -2.685
H 1.614 -1.999 -2.794
H 2.478 -0.746 -0.871
H -0.615 1.086 -1.222
H -1.862 2.862 1.626
H -4.264 1.757 -0.466

SMILES: O=C(CCc1ccccc1)/N=C/B(O)O

---

23
C9H12N2
C 3.295 1.684 0.227
C 2.050 0.847 0.150
C 1.321 0.757 -1.038
C 0.185 -0.036 -1.121
C -0.259 -0.767 -0.018
C -1.512 -1.599 -0.109
C -2.760 -0.767 -0.320
N -3.670 -0.988 -1.190
N -2.912 0.263 0.581
C 0.464 -0.676 1.167
C 1.604 0.120 1.249
H 4.161 1.125 -0.131
H 3.204 2.580 -0.384
H 3.498 1.989 1.252
H 1.646 1.317 -1.905
H -0.371 -0.084 -2.050
H -1.438 -2.312 -0.932
H -1.638 -2.168 0.813
H -3.443 -1.817 -1.728
H -2.064 0.684 0.923
H -3.643 0.910 0.346
H 0.135 -1.233 2.035
H 2.150 0.175 2.182

SMILES: Cc1ccc(CC(=N)N)cc1

---

24
C11H10F2O
O -2.028 1.218 -1.147
C -1.262 1.385 -0.237
C -1.544 2.256 0.990
F -2.262 3.376 0.655
C -0.172 2.546 1.563
C 0.561 1.222 1.319
C 0.163 0.835 -0.110
C 0.336 -0.604 -0.520
C -0.114 -1.036 -1.771
C 0.054 -2.355 -2.176
C 0.687 -3.237 -1.318
F 0.858 -4.510 -1.707
C 1.152 -2.848 -0.078
C 0.971 -1.524 0.313
H -2.143 1.665 1.690
H -0.201 2.838 2.609
H 0.285 3.352 0.987
H 0.196 0.473 2.023
H 1.638 1.306 1.449
H 0.743 1.464 -0.799
H -0.612 -0.339 -2.429
H -0.294 -2.698 -3.138
H 1.644 -3.564 0.561
H 1.343 -1.218 1.279

SMILES: O=C1[C@H](F)CC[C@H]1c1ccc(F)cc1

---

29
C9H16NO2P
C 2.171 0.831 2.613
C 1.837 0.664 1.336
C 0.685 1.382 0.679
N -0.297 0.489 0.103
C -0.938 -0.408 0.928
C -1.508 -1.571 0.559
P -1.425 -2.203 -1.126
C -1.138 -3.985 -0.778
C -3.215 -2.282 -1.539
C 1.228 2.248 -0.439
O 1.308 1.895 -1.588
O 1.650 3.429 0.017
C 2.264 4.261 -0.976
H 2.989 0.283 3.058
H 1.631 1.524 3.244
H 2.373 -0.037 0.706
H 0.207 2.031 1.415
H -0.067 0.161 -0.826
H -1.003 -0.078 1.960
H -2.045 -2.125 1.322
H -1.848 -4.369 -0.043
H -1.239 -4.555 -1.701
H -0.127 -4.122 -0.399
H -3.603 -1.270 -1.648
H -3.784 -2.799 -0.764
H -3.348 -2.804 -2.486
H 1.554 4.488 -1.767
H 2.562 5.163 -0.456
H 3.127 3.758 -1.403

SMILES: C=C[C@H](N/C=C\P(C)C)C(=O)OC

---

21
C7H9F3O2
F 2.762 -1.538 2.600
C 2.149 -2.134 1.597
F 1.334 -3.066 2.080
F 3.068 -2.765 0.857
O 1.495 -1.190 0.890
C 0.728 -1.679 -0.179
O -0.613 -1.954 0.098
C -0.292 -0.787 -0.707
C -0.572 0.549 -0.111
C -1.988 1.144 -0.290
C -1.326 2.524 -0.493
C -0.016 1.789 -0.848
H 1.254 -2.406 -0.783
H -0.560 -0.904 -1.753
H -0.280 0.558 0.936
H -2.442 0.786 -1.215
H -2.694 1.020 0.526
H -1.753 3.190 -1.238
H -1.233 3.059 0.450
H 0.927 2.202 -0.498
H 0.051 1.605 -1.921

SMILES: FC(F)(F)O[C@H]1O[C@H]1C1CCC1

---

17
C4H9NO3
C -0.217 2.097 0.817
O 0.453 0.941 0.370
C -0.328 -0.238 0.495
N -0.427 -0.761 1.832
C 0.336 -1.252 -0.409
C 0.232 -0.842 -1.852
O -0.673 -0.214 -2.334
O 1.266 -1.303 -2.584
H -0.442 2.049 1.886
H -1.148 2.245 0.263
H 0.442 2.941 0.641
H -1.339 -0.032 0.136
H 0.493 -0.861 2.241
H -0.970 -0.155 2.428
H -0.156 -2.217 -0.301
H 1.383 -1.373 -0.136
H 1.095 -1.027 -3.493

SMILES: CO[C@H](N)CC(=O)O

---

9
C3H5N
C -1.677 -0.843 0.126
C -0.425 -0.486 -0.014
C 0.837 -0.145 -0.104
N 1.369 1.126 0.194
H -2.064 -1.178 1.081
H -2.366 -0.819 -0.708
H 1.573 -0.896 -0.361
H 0.660 1.841 0.237
H 2.094 1.399 -0.451

SMILES: C=C=CN

---

31
C8H19NO2Si
C -0.605 1.507 2.840
O 0.607 2.193 2.588
C 1.640 1.323 2.202
N 1.471 0.811 0.863
C 1.723 1.744 -0.221
C 1.142 -0.507 0.681
O 0.908 -1.246 1.627
C 1.035 -1.011 -0.731
Si -0.762 -1.097 -1.326
C -1.527 0.609 -1.352
C -0.739 -1.796 -3.058
C -1.716 -2.204 -0.176
H -1.333 2.253 3.145
H -0.476 0.769 3.635
H -0.966 0.992 1.947
H 2.551 1.918 2.242
H 1.707 0.468 2.873
H 1.610 2.751 0.173
H 0.997 1.627 -1.021
H 2.728 1.634 -0.631
H 1.643 -0.450 -1.440
H 1.394 -2.041 -0.713
H -2.591 0.535 -1.584
H -1.071 1.250 -2.109
H -1.436 1.111 -0.387
H -1.752 -1.895 -3.450
H -0.276 -2.783 -3.077
H -0.181 -1.150 -3.738
H -2.769 -2.248 -0.460
H -1.645 -1.846 0.851
H -1.318 -3.219 -0.192

SMILES: COCN(C)C(=O)C[Si](C)(C)C